**Bond dissociation enthalpy by substituent (calculated, gas phase, 298.15 K, ±0.5 kcal/mol)**

| substituent | molecule | product | bond dissociation enthalpy (kcal/mol) |
| --- | --- | --- | --- |
| chloro | O=C(O)c1cocc1Cl | O=C(O)c1co[c]c1Cl + [H] | 122.3 |
| isopropyl | CC(C)c1cocc1C(=O)O | CC(C)c1[c]occ1C(=O)O + [H] | 120.3 |
| acetyl | CC(=O)c1cocc1C(=O)O | CC(=O)c1[c]occ1C(=O)O + [H] | 119.4 |
| amino | Nc1cocc1C(=O)O | Nc1[c]occ1C(=O)O + [H] | 121.6 |
| formyl | O=Cc1cocc1C(=O)O | O=Cc1[c]occ1C(=O)O + [H] | 120.0 |
| methyl | Cc1cocc1C(=O)O | Cc1[c]occ1C(=O)O + [H] | 120.7 |
| ethyl | CCc1cocc1C(=O)O | CCc1[c]occ1C(=O)O + [H] | 120.6 |
| carbamoyl | NC(=O)c1cocc1C(=O)O | NC(=O)c1[c]occ1C(=O)O + [H] | 120.5 |
| mercapto | O=C(O)c1cocc1S | O=C(O)c1co[c]c1S + [H] | 121.7 |
| cyano | N#Cc1cocc1C(=O)O | N#Cc1[c]occ1C(=O)O + [H] | 121.8 |
| methylsulfonyl | CS(=O)(=O)c1cocc1C(=O)O | CS(=O)(=O)c1[c]occ1C(=O)O + [H] | 122.8 |
| tert-butyl | CC(C)(C)c1cocc1C(=O)O | CC(C)(C)c1[c]occ1C(=O)O + [H] | 120.1 |
| bromo | O=C(O)c1cocc1Br | O=C(O)c1co[c]c1Br + [H] | 122.3 |
| cyclopropyl | O=C(O)c1cocc1C1CC1 | O=C(O)c1co[c]c1C1CC1 + [H] | 120.5 |
| H | O=C(O)c1ccoc1 | O=C(O)c1c[c]oc1 + [H] | 120.6 |
| ethynyl | C#Cc1cocc1C(=O)O | C#Cc1[c]occ1C(=O)O + [H] | 121.5 |
| benzyl | O=C(O)c1cocc1Cc1ccccc1 | O=C(O)c1co[c]c1Cc1ccccc1 + [H] | 121.1 |
| hydroxymethyl | O=C(O)c1cocc1CO | O=C(O)c1co[c]c1CO + [H] | 121.0 |
| methylthio | CSc1cocc1C(=O)O | CSc1[c]occ1C(=O)O + [H] | 121.5 |
| fluoro | O=C(O)c1cocc1F | O=C(O)c1co[c]c1F + [H] | 122.4 |